# Computed interaction energies (isolated molecules, molecules kept rigid in the shapes that they have in contact, zero with the same shapes far apart, machine-learned potential, ±0.4 kJ/mol)

## 2-hydroxypyridine, Oc1ccccn1 and carbon dioxide, O=C=O, N···C

distance (Å): energy (kJ/mol)
2.39: -8
2.59: -20
2.79: -23
2.99: -21
3.19: -18
3.49: -13
3.79: -9
4.29: -5
4.79: -3
5.79: -1
6.79: 0
8.79: 0

## COC1CC1 and toluene, Cc1ccccc1, C···C

2.91: -8
3.11: -18
3.31: -20
3.51: -19
3.71: -16
4.01: -12
4.31: -9
4.81: -5
5.31: -3
6.31: -1
7.31: -1
9.31: 0

## methyl formate, COC=O and nitromethane, C[N+](=O)[O-], O···C

2.73: -10
2.93: -24
3.13: -27
3.33: -25
3.53: -22
3.83: -17
4.13: -13
4.63: -8
5.13: -5
6.13: -3
7.13: -1
9.13: -1

## NC(=O)/C=C/S and chloromethane, CCl, H···Cl

2.07: -10
2.27: -23
2.47: -25
2.67: -24
2.87: -21
3.17: -16
3.47: -12
3.97: -7
4.47: -5
5.47: -2
6.47: -1
8.47: -1

## OC=S and phenol, Oc1ccccc1, S···H

1.98: -21
2.18: -41
2.38: -46
2.58: -43
2.78: -38
3.08: -28
3.38: -20
3.88: -10
4.38: -6
5.38: -2
6.38: -1
8.38: 0

## CC1=CCCC1 and N-methylacetamide, CNC(C)=O, C···H

2.03: -10
2.23: -20
2.43: -22
2.63: -21
2.83: -18
3.13: -14
3.43: -10
3.93: -6
4.43: -4
5.43: -1
6.43: -1
8.43: 0